# Electron affinities of radicals, calculated (gas phase, 298.15 K, machine-learned potential, ±2 kJ/mol)

| radical | anion | electron affinity (kJ/mol) |
| --- | --- | --- |
| O=C([CH]O)C(O)[N+](=O)[O-] | O=C([CH-]O)C(O)[N+](=O)[O-] | 246 |